Deprotonation enthalpies (computed, gas phase, 298.15 K, from a machine-learned potential, ±2 kJ/mol)

**COCC(C)CC(C)=O**

| ion formed | atom | deprotonation enthalpy (kJ/mol) |
| --- | --- | --- |
| COCC(C)[CH-]C(C)=O | C | 1520.2 |
| [CH2-]C(=O)CC(C)COC | C | 1530.3 |

**COCC(C)CCO**

| ion formed | atom | deprotonation enthalpy (kJ/mol) |
| --- | --- | --- |
| COCC(C)CC[O-] | O | 1566.3 |

**COCC(C)CNC(C)=O**

| ion formed | atom | deprotonation enthalpy (kJ/mol) |
| --- | --- | --- |
| COCC(C)C[N-]C(C)=O | N | 1504.9 |
| [CH2-]C(=O)NCC(C)COC | C | 1573.1 |